Bond lengths and angles (computed, isolated molecules, atoms numbered as in the SMILES, hydrogens last)

**C#C[C@H](C=C)SC#N**

bond: length (Å)
C1#C2: 1.204
C2-C3: 1.457
C3-C4: 1.495
C4=C5: 1.331
C3-S6: 1.858
S6-C7: 1.688
C7#N8: 1.162
C1-H9: 1.062
C3-H10: 1.089
C4-H11: 1.082
C5-H12: 1.082
C5-H13: 1.079

angle: value (degrees)
C1-C2-C3: 178.2
C2-C3-C4: 113.2
C2-C3-S6: 104.9
C4-C3-S6: 110.8
C3-C4-C5: 122.2
C3-S6-C7: 97.5
S6-C7-N8: 179.7

**CC(C)CC(=O)c1ccc(C(N)=O)cc1**

bond: length (Å)
C1-C2: 1.523
C2-C3: 1.524
C2-C4: 1.523
C4-C5: 1.513
C5=O6: 1.214
C5-C7: 1.499
C7:C8: 1.395
C8:C9: 1.386
C9:C10: 1.396
C10-C11: 1.498
C11-N12: 1.365
C11=O13: 1.216
C10:C14: 1.392
C14:C15: 1.388
C15:C7: 1.396
C1-H16: 1.090
C1-H17: 1.092
C1-H18: 1.090
C2-H19: 1.091
C3-H20: 1.088
C3-H21: 1.090
C3-H22: 1.093
C4-H23: 1.095
C4-H24: 1.094
C8-H25: 1.080
C9-H26: 1.081
N12-H27: 1.002
N12-H28: 1.005
C14-H29: 1.080
C15-H30: 1.080

angle: value (degrees)
C1-C2-C3: 110.6
C1-C2-C4: 109.9
C3-C2-C4: 111.0
C2-C4-C5: 114.2
C4-C5-O6: 121.7
C4-C5-C7: 118.4
O6-C5-C7: 120.0
C5-C7-C8: 118.1
C5-C7-C15: 122.6
C8-C7-C15: 119.4
C7-C8-C9: 120.4
C8-C9-C10: 120.2
C9-C10-C11: 123.0
C9-C10-C14: 119.6

**CS[C@H]1C[C@H](C[C@H](O)SCN(C)C)C[C@H]2CCCCC[C@H]21**

bond: length (Å)
C1-S2: 1.801
S2-C3: 1.828
C3-C4: 1.526
C4-C5: 1.522
C5-C6: 1.526
C6-C7: 1.525
C7-O8: 1.402
C7-S9: 1.836
S9-C10: 1.802
C10-N11: 1.462
N11-C12: 1.457
N11-C13: 1.458
C5-C14: 1.528
C14-C15: 1.533
C15-C16: 1.532
C16-C17: 1.529
C17-C18: 1.528
C18-C19: 1.551
C19-C20: 1.527
C20-C21: 1.536
C21-C3: 1.536
C21-C15: 1.541
C1-H22: 1.090
C1-H23: 1.088
C1-H24: 1.088
C3-H25: 1.095
C4-H26: 1.088
C4-H27: 1.098
C5-H28: 1.092
C6-H29: 1.094
C6-H30: 1.093
C7-H31: 1.096
O8-H32: 0.975
C10-H33: 1.091
C10-H34: 1.099
C12-H35: 1.099
C12-H36: 1.088
C12-H37: 1.088
C13-H38: 1.088
C13-H39: 1.087
C13-H40: 1.099
C14-H41: 1.096
C14-H42: 1.094
C15-H43: 1.095
C16-H44: 1.095
C16-H45: 1.090
C17-H46: 1.092
C17-H47: 1.090
C18-H48: 1.091
C18-H49: 1.093
C19-H50: 1.091
C19-H51: 1.093
C20-H52: 1.093
C20-H53: 1.090
C21-H54: 1.099

angle: value (degrees)
C1-S2-C3: 100.0
S2-C3-C4: 112.5
S2-C3-C21: 111.3
C4-C3-C21: 110.5
C3-C4-C5: 112.0
C4-C5-C6: 113.4
C4-C5-C14: 109.0
C6-C5-C14: 109.5
C5-C6-C7: 116.1
C6-C7-O8: 109.7
C6-C7-S9: 111.8
O8-C7-S9: 112.2
C7-S9-C10: 96.5
S9-C10-N11: 113.3

**C#CCC(=O)SCOC(F)(F)F**

bond: length (Å)
C1#C2: 1.204
C2-C3: 1.457
C3-C4: 1.521
C4=O5: 1.202
C4-S6: 1.786
S6-C7: 1.801
C7-O8: 1.427
O8-C9: 1.345
C9-F10: 1.320
C9-F11: 1.334
C9-F12: 1.335
C1-H13: 1.062
C3-H14: 1.089
C3-H15: 1.092
C7-H16: 1.083
C7-H17: 1.088

angle: value (degrees)
C1-C2-C3: 179.6
C2-C3-C4: 115.5
C3-C4-O5: 121.4
C3-C4-S6: 114.7
O5-C4-S6: 123.9
C4-S6-C7: 98.5
S6-C7-O8: 113.5
C7-O8-C9: 116.8
O8-C9-F10: 107.6
O8-C9-F11: 112.4
O8-C9-F12: 112.9
F10-C9-F11: 108.6
F10-C9-F12: 108.2
F11-C9-F12: 107.0

**CO[C@H]1CC[C@@H](S)C1**

bond: length (Å)
C1-O2: 1.410
O2-C3: 1.423
C3-C4: 1.539
C4-C5: 1.533
C5-C6: 1.529
C6-S7: 1.823
C6-C8: 1.528
C8-C3: 1.539
C1-H9: 1.094
C1-H10: 1.093
C1-H11: 1.086
C3-H12: 1.095
C4-H13: 1.089
C4-H14: 1.088
C5-H15: 1.087
C5-H16: 1.093
C6-H17: 1.089
S7-H18: 1.339
C8-H19: 1.088
C8-H20: 1.093

angle: value (degrees)
C1-O2-C3: 112.9
O2-C3-C4: 107.4
O2-C3-C8: 112.9
C4-C3-C8: 105.4
C3-C4-C5: 106.2
C4-C5-C6: 104.0
C5-C6-S7: 113.5
C5-C6-C8: 102.1
S7-C6-C8: 113.0
C6-C8-C3: 104.9

**C=C[C@H](S/C=C\CCO)[C@@H]1CO1**

bond: length (Å)
C1=C2: 1.332
C2-C3: 1.500
C3-S4: 1.828
S4-C5: 1.759
C5=C6: 1.339
C6-C7: 1.495
C7-C8: 1.526
C8-O9: 1.415
C3-C10: 1.500
C10-C11: 1.462
C11-O12: 1.432
O12-C10: 1.430
C1-H13: 1.081
C1-H14: 1.080
C2-H15: 1.083
C3-H16: 1.093
C5-H17: 1.082
C6-H18: 1.084
C7-H19: 1.092
C7-H20: 1.091
C8-H21: 1.088
C8-H22: 1.095
O9-H23: 0.962
C10-H24: 1.084
C11-H25: 1.082
C11-H26: 1.083

angle: value (degrees)
C1-C2-C3: 125.3
C2-C3-S4: 106.8
C2-C3-C10: 113.8
S4-C3-C10: 111.4
C3-S4-C5: 99.8
S4-C5-C6: 123.7
C5-C6-C7: 125.6
C6-C7-C8: 111.2
C7-C8-O9: 112.2
C3-C10-C11: 120.7
C3-C10-O12: 115.7
C11-C10-O12: 59.3
C10-C11-O12: 59.2
C11-O12-C10: 61.4